# Geometry and vibrations, computed (isolated molecules, Å, at the energy minimum)

## CC(C)CC[C@H](C)C(F)(F)F, C8H15F3

26
CC(C)CC[C@H](C)C(F)(F)F
C -0.4699 -2.1963 0.6961
C 0.4352 -1.4903 -0.3064
C 1.4594 -2.4644 -0.8755
C 1.1507 -0.2920 0.3164
C 0.2418 0.7735 0.9247
C -0.7835 1.3420 -0.0576
C -0.1374 1.9886 -1.2769
C -1.6777 2.3351 0.6460
F -2.3028 1.7857 1.6973
F -2.6343 2.8073 -0.1662
F -0.9994 3.3966 1.1056
H -0.9308 -3.0755 0.2463
H -1.2695 -1.5506 1.0581
H 0.1094 -2.5280 1.5606
H -0.1837 -1.1350 -1.1369
H 0.9711 -3.3080 -1.3628
H 2.0926 -2.8582 -0.0783
H 2.1055 -1.9772 -1.6062
H 1.8147 -0.6604 1.1041
H 1.7992 0.1626 -0.4360
H -0.2798 0.3610 1.7881
H 0.8596 1.5943 1.2949
H -1.4586 0.5477 -0.3832
H 0.5825 2.7472 -0.9716
H -0.8818 2.4560 -1.9171
H 0.3878 1.2384 -1.8634

Harmonic vibrations (cm^-1): 40, 57, 78, 104, 184, 195, 222, 237, 252, 283, 304, 335, 376, 406, 425, 462, 507, 565, 583, 670, 762, 804, 859, 908, 926, 935, 965, 981, 1024, 1059, 1076, 1123, 1153, 1177, 1189, 1206, 1215, 1258, 1286, 1307, 1337, 1362, 1374, 1383, 1405, 1407, 1419, 1426, 1428, 1486, 1492, 1502, 1504, 1512, 1515, 1517, 1524, 3011, 3023, 3026, 3029, 3048, 3053, 3062, 3066, 3098, 3101, 3103, 3110, 3113, 3132, 3141
Zero-point energy: 140.4 kcal/mol
Entropy at 298.15 K (vibrations below 60 cm^-1 counted as 60): 460.4 J/(mol K)
Rotational constants (GHz): 2.030, 0.532, 0.497

## CC(C)CC[C@H](C)N, C7H17N

25
CC(C)CC[C@H](C)N
C -0.3548 0.4636 2.4964
C -0.9777 -0.5332 1.5265
C -2.4781 -0.6373 1.7689
C -0.7025 -0.1597 0.0709
C 0.7725 -0.1605 -0.3105
C 1.0126 -0.0059 -1.8055
C 2.4925 -0.0828 -2.1315
N 0.5082 1.2963 -2.2475
H -0.5854 0.1951 3.5274
H 0.7285 0.5087 2.3974
H -0.7510 1.4651 2.3147
H -0.5308 -1.5163 1.7090
H -2.9389 -1.3609 1.0960
H -2.9574 0.3293 1.6013
H -2.6927 -0.9420 2.7932
H -1.1362 0.8287 -0.1140
H -1.2344 -0.8652 -0.5764
H 1.3002 0.6480 0.1996
H 1.2228 -1.1034 0.0145
H 0.5022 -0.8370 -2.3139
H 2.9072 -1.0411 -1.8210
H 2.6636 0.0266 -3.2032
H 3.0281 0.7158 -1.6187
H -0.4963 1.3449 -2.1397
H 0.6976 1.4235 -3.2337

Harmonic vibrations (cm^-1): 44, 80, 121, 154, 228, 236, 253, 261, 292, 305, 391, 405, 449, 484, 500, 772, 828, 859, 875, 930, 946, 959, 978, 985, 1037, 1058, 1083, 1133, 1179, 1194, 1207, 1246, 1278, 1285, 1326, 1351, 1377, 1388, 1393, 1407, 1414, 1422, 1433, 1477, 1492, 1497, 1499, 1502, 1507, 1511, 1518, 1659, 2948, 3000, 3008, 3021, 3025, 3028, 3033, 3043, 3080, 3096, 3101, 3107, 3108, 3118, 3121, 3499, 3584
Zero-point energy: 147.4 kcal/mol
Entropy at 298.15 K (vibrations below 60 cm^-1 counted as 60): 416.2 J/(mol K)
Rotational constants (GHz): 4.057, 0.842, 0.793

## CC(C)CC[C@H](C)N(C)C, C9H21N

31
CC(C)CC[C@H](C)N(C)C
C -1.0142 -2.9925 -1.0618
C -0.3347 -1.6303 -1.1245
C 0.4286 -1.4779 -2.4349
C 0.5721 -1.4438 0.0912
C 1.3043 -0.1076 0.1516
C 0.3917 1.1169 0.1110
C 1.2249 2.3971 0.1966
N -0.6792 1.0092 1.1062
C -1.7631 1.9375 0.8562
C -0.2243 1.1181 2.4791
H -1.6842 -3.1372 -1.9097
H -1.5970 -3.0980 -0.1467
H -0.2714 -3.7929 -1.0817
H -1.1159 -0.8656 -1.0830
H -0.2218 -1.6667 -3.2893
H 1.2539 -2.1923 -2.4796
H 0.8470 -0.4784 -2.5519
H -0.0332 -1.5578 0.9923
H 1.3121 -2.2512 0.0975
H 2.0061 -0.0237 -0.6814
H 1.9184 -0.0727 1.0554
H -0.1197 1.1187 -0.8559
H 0.5997 3.2894 0.1876
H 1.8319 2.4134 1.1021
H 1.9014 2.4561 -0.6559
H -2.5811 1.7254 1.5442
H -1.4809 2.9925 0.9898
H -2.1309 1.8071 -0.1611
H -1.0556 0.8892 3.1452
H 0.1472 2.1202 2.7374
H 0.5680 0.3979 2.6740

Harmonic vibrations (cm^-1): 46, 56, 69, 123, 177, 216, 230, 247, 252, 257, 283, 294, 318, 349, 386, 416, 420, 474, 532, 571, 730, 786, 844, 890, 928, 938, 955, 977, 995, 1044, 1062, 1073, 1088, 1120, 1142, 1149, 1188, 1194, 1201, 1218, 1272, 1293, 1316, 1328, 1357, 1371, 1395, 1399, 1401, 1408, 1417, 1421, 1441, 1468, 1477, 1486, 1492, 1496, 1497, 1500, 1507, 1509, 1511, 1519, 1521, 1526, 2948, 2956, 3009, 3022, 3023, 3026, 3029, 3034, 3038, 3062, 3064, 3075, 3078, 3093, 3099, 3106, 3108, 3110, 3112, 3115, 3123
Zero-point energy: 182.7 kcal/mol
Entropy at 298.15 K (vibrations below 60 cm^-1 counted as 60): 464.7 J/(mol K)
Rotational constants (GHz): 1.903, 0.737, 0.670